Electron affinities of radicals, calculated (gas phase, 298.15 K, from a machine-learned potential, ±0.03 eV)

radical: anion; electron affinity (eV)
[NH]Cc1cccc(CCCN)c1: [NH-]Cc1cccc(CCCN)c1; 1.160
[NH]CCCc1cccc(CN)c1: [NH-]CCCc1cccc(CN)c1; 1.170
[CH2]C(=O)Nc1ccc(N(C)C)cc1SC: [CH2-]C(=O)Nc1ccc(N(C)C)cc1SC; 1.907
[CH2]C(=O)OCC=Cc1cccc(C(=O)OC)c1: [CH2-]C(=O)OCC=Cc1cccc(C(=O)OC)c1; 1.950
[CH2]C(=O)Nc1c[nH]c2cc(S(C)(=O)=O)ccc12: [CH2-]C(=O)Nc1c[nH]c2cc(S(C)(=O)=O)ccc12; 2.062
CC(=O)[CH]CC(COC(C)=O)Cc1ccccc1: CC(=O)[CH-]CC(COC(C)=O)Cc1ccccc1; 2.063
[CH2]C(=O)CCC(COC(C)=O)Cc1ccccc1: [CH2-]C(=O)CCC(COC(C)=O)Cc1ccccc1; 2.136
[CH2]C(=O)NCSCS: [CH2-]C(=O)NCSCS; 2.199
[CH2]C(=O)OCC(CCC(C)=O)Cc1ccccc1: [CH2-]C(=O)OCC(CCC(C)=O)Cc1ccccc1; 2.286
[CH2]S(=O)(=O)c1ccc2c(NC(C)=O)c[nH]c2c1: [CH2-]S(=O)(=O)c1ccc2c(NC(C)=O)c[nH]c2c1; 2.367
CSc1cc(N(C)C)ccc1[N]C(C)=O: CSc1cc(N(C)C)ccc1[N-]C(C)=O; 2.487
CC(=O)[N]c1c[nH]c2cc(S(C)(=O)=O)ccc12: CC(=O)[N-]c1c[nH]c2cc(S(C)(=O)=O)ccc12; 2.749
[CH2]S(=O)(=O)c1nc(Br)cc(C(=O)OC)n1: [CH2-]S(=O)(=O)c1nc(Br)cc(C(=O)OC)n1; 2.773
CC(=O)NCSC[S]: CC(=O)NCSC[S-]; 2.849
CC(=O)NC1=C[N]c2cc(S(C)(=O)=O)ccc21: CC(=O)Nc1c[n-]c2cc(S(C)(=O)=O)ccc12; 3.125
O=C([N]CCO)NCC(F)(F)F: O=C([N-]CCO)NCC(F)(F)F; 3.136
CC(=O)[N]CSCS: CC(=O)[N-]CSCS; 3.275
O=C([N]CC(F)(F)F)NCCO: O=C([N-]CC(F)(F)F)NCCO; 3.350
CP(C)OB([O])C1CN1: CP(C)OB([O-])C1CN1; 3.775
[O]C(=O)CC(Cl)CC(F)(F)F: O=C([O-])CC(Cl)CC(F)(F)F; 4.077